## Bonds broken and formed (calculated, gas phase, 298.15 K, bond dissociation enthalpies in kJ/mol, machine-learned potential, ±2 kJ/mol)

CS(=O)(=O)C1CC(CN)C(=O)O1 + hydrogen, [H][H] -> ammonia, N + CC1CC(S(C)(=O)=O)OC1=O; broken N-C in CS(=O)(=O)C1CC(CN)C(=O)O1 370.3, H-H in hydrogen, [H][H] 435.4; formed N-H in ammonia, N 448.6, C-H in CC1CC(S(C)(=O)=O)OC1=O 429.0; ΔH 805.7 - 877.6 = -71.9 kJ/mol

CS(=O)(=O)C1CC(CO)OC1=O + chloromethane, CCl -> methane, C + CS(=O)(=O)C1CC(Cl)(CO)OC1=O; broken H-C in CS(=O)(=O)C1CC(CO)OC1=O 415.3, C-Cl in chloromethane, CCl 349.7; formed H-C in methane, C 438.0, C-Cl in CS(=O)(=O)C1CC(Cl)(CO)OC1=O 343.1; ΔH 765.0 - 781.1 = -16.1 kJ/mol

CS(=O)(=O)C1CC(Cl)OC1=O + hydrogen peroxide, OO -> O=C1OC(Cl)CC1O + CS(=O)(=O)O; broken C-S in CS(=O)(=O)C1CC(Cl)OC1=O 270.2, O-O in hydrogen peroxide, OO 209.5; formed C-O in O=C1OC(Cl)CC1O 374.6, S-O in CS(=O)(=O)O 378.3; ΔH 479.7 - 752.9 = -273.2 kJ/mol